# Conformers (calculated, gas phase, atoms numbered as in the SMILES, hydrogens last, from a machine-learned potential, ±0.4 kJ/mol)

## O=C(O)/C=C/[C@@H]1C[C@@H]1c1ccccc1

{"conformer": "1", "shape": "O1-C2-O3-H15 0°; O1-C2-C4-C5 -1°; C4-C5-C6-C7 -146°; C7-C8-C9-C10 39°", "energy_above_the_lowest_kj_per_mol": 0.00}
{"conformer": "2", "shape": "O1-C2-O3-H15 0°; O1-C2-C4-C5 179°; C4-C5-C6-C7 -146°; C7-C8-C9-C10 -141°", "energy_above_the_lowest_kj_per_mol": 0.68}
{"conformer": "3", "shape": "O1-C2-O3-H15 0°; O1-C2-C4-C5 0°; C4-C5-C6-C7 12°; C7-C8-C9-C10 33°", "energy_above_the_lowest_kj_per_mol": 5.99}

## O=C(O)/C=C/[C@@H]1C[C@H]1c1ccccc1

{"conformer": "1", "shape": "O1-C2-O3-H15 0°; O1-C2-C4-C5 0°; C4-C5-C6-C7 -150°; C7-C8-C9-C10 27°", "energy_above_the_lowest_kj_per_mol": 0.00}
{"conformer": "2", "shape": "O1-C2-O3-H15 0°; O1-C2-C4-C5 179°; C4-C5-C6-C7 -147°; C7-C8-C9-C10 131°", "energy_above_the_lowest_kj_per_mol": 4.96}
{"conformer": "3", "shape": "O1-C2-O3-H15 0°; O1-C2-C4-C5 -179°; C4-C5-C6-C7 18°; C7-C8-C9-C10 -153°", "energy_above_the_lowest_kj_per_mol": 7.22}
{"conformer": "4", "shape": "O1-C2-O3-H15 0°; O1-C2-C4-C5 1°; C4-C5-C6-C7 32°; C7-C8-C9-C10 137°", "energy_above_the_lowest_kj_per_mol": 9.73}
{"conformer": "5", "shape": "O1-C2-O3-H15 0°; O1-C2-C4-C5 179°; C4-C5-C6-C7 28°; C7-C8-C9-C10 129°", "energy_above_the_lowest_kj_per_mol": 11.38}

## O=C(O)/C=C\[C@@H]1C[C@@H]1c1ccccc1

{"conformer": "1", "shape": "O1-C2-O3-H15 0°; O1-C2-C4-C5 -3°; C4-C5-C6-C7 -147°; C7-C8-C9-C10 33°", "energy_above_the_lowest_kj_per_mol": 0.00}
{"conformer": "2", "shape": "O1-C2-O3-H15 0°; O1-C2-C4-C5 178°; C4-C5-C6-C7 -147°; C7-C8-C9-C10 -145°", "energy_above_the_lowest_kj_per_mol": 6.39}

## O=C(O)/C=C\[C@@H]1C[C@H]1c1ccccc1

{"conformer": "1", "shape": "O1-C2-O3-H15 0°; O1-C2-C4-C5 1°; C4-C5-C6-C7 -148°; C7-C8-C9-C10 -146°", "energy_above_the_lowest_kj_per_mol": 0.00}
{"conformer": "2", "shape": "O1-C2-O3-H15 0°; O1-C2-C4-C5 -6°; C4-C5-C6-C7 -159°; C7-C8-C9-C10 105°", "energy_above_the_lowest_kj_per_mol": 2.44}
{"conformer": "3", "shape": "O1-C2-O3-H15 0°; O1-C2-C4-C5 -178°; C4-C5-C6-C7 -152°; C7-C8-C9-C10 -151°", "energy_above_the_lowest_kj_per_mol": 5.85}
{"conformer": "4", "shape": "O1-C2-O3-H15 -1°; O1-C2-C4-C5 176°; C4-C5-C6-C7 -150°; C7-C8-C9-C10 125°", "energy_above_the_lowest_kj_per_mol": 8.94}

## O=C(O)/C=C/[C@@H]1C[C@@H]1c1ccncc1

{"conformer": "1", "shape": "O1-C2-O3-H15 0°; O1-C2-C4-C5 -2°; C4-C5-C6-C7 -147°; C7-C8-C9-C10 -173°", "energy_above_the_lowest_kj_per_mol": 0.00}
{"conformer": "2", "shape": "O1-C2-O3-H15 0°; O1-C2-C4-C5 -2°; C4-C5-C6-C7 -148°; C7-C8-C9-C10 -152°", "energy_above_the_lowest_kj_per_mol": 0.03}
{"conformer": "3", "shape": "O1-C2-O3-H15 0°; O1-C2-C4-C5 1°; C4-C5-C6-C7 8°; C7-C8-C9-C10 30°", "energy_above_the_lowest_kj_per_mol": 5.67}
{"conformer": "4", "shape": "O1-C2-O3-H15 1°; O1-C2-C4-C5 -176°; C4-C5-C6-C7 -13°; C7-C8-C9-C10 -2°", "energy_above_the_lowest_kj_per_mol": 6.10}

## O=C(O)/C=C/[C@@H]1C[C@H]1c1ccncc1

{"conformer": "1", "shape": "O1-C2-O3-H15 0°; O1-C2-C4-C5 0°; C4-C5-C6-C7 -149°; C7-C8-C9-C10 29°", "energy_above_the_lowest_kj_per_mol": 0.00}
{"conformer": "2", "shape": "O1-C2-O3-H15 0°; O1-C2-C4-C5 -1°; C4-C5-C6-C7 0°; C7-C8-C9-C10 31°", "energy_above_the_lowest_kj_per_mol": 6.10}
{"conformer": "3", "shape": "O1-C2-O3-H15 0°; O1-C2-C4-C5 -178°; C4-C5-C6-C7 9°; C7-C8-C9-C10 -149°", "energy_above_the_lowest_kj_per_mol": 7.45}
{"conformer": "4", "shape": "O1-C2-O3-H15 0°; O1-C2-C4-C5 179°; C4-C5-C6-C7 -146°; C7-C8-C9-C10 125°", "energy_above_the_lowest_kj_per_mol": 7.61}
{"conformer": "5", "shape": "O1-C2-O3-H15 0°; O1-C2-C4-C5 0°; C4-C5-C6-C7 -3°; C7-C8-C9-C10 -59°", "energy_above_the_lowest_kj_per_mol": 12.85}